Calculated electron affinities of radicals (gas phase, 298.15 K, machine-learned potential, ±0.02 eV):

radical,anion,electron affinity (eV)
[CH2]S(=O)(=O)C1C=C(c2ccco2)C1,[CH2-]S(=O)(=O)C1C=C(c2ccco2)C1,2.345
CS(=O)(=O)[C]1C=C(c2ccco2)C1,CS(=O)(=O)[C-]1C=C(c2ccco2)C1,1.899
[CH2]S(=O)C1=CCC1,[CH2-]S(=O)C1=CCC1,1.912
[CH2]S(=O)C1C=C(C2CC2)C1,[CH2-]S(=O)C1C=C(C2CC2)C1,1.763
CS(=O)[C]1C=C(C2CC2)C1,CS(=O)[C-]1C=C(C2CC2)C1,1.368
[CH2]S(=O)C1C=CC1,[CH2-]S(=O)C1C=CC1,1.794
CS(=O)[C]1C=CC1,CS(=O)[C-]1C=CC1,1.441
CSC1=CC([O])C1,CSC1=CC([O-])C1,2.154